**Torsional energies, calculated (gas phase, the rest relaxed at each angle, atoms numbered as in the SMILES, hydrogens last, from a machine-learned potential, ±0.4 kJ/mol)**

C#C/C=C/C=C/C=C

| C3-C4-C5-C6 angle (degrees) | relative energy (kJ/mol) |
| --- | --- |
| 0 | 14 |
| 60 | 21 |
| 120 | 26 |
| 180 | 0 |
| 240 | 26 |
| 300 | 21 |

c1coc([C@@H]2CO2)c1

| O3-C4-C5-C6 angle (degrees) | relative energy (kJ/mol) |
| --- | --- |
| 0 | 1 |
| 60 | 9 |
| 120 | 11 |
| 180 | 4 |
| 240 | 2 |
| 300 | 10 |

[C-]#[N+]Cc1cccs1

| N2-C3-C4-C5 angle (degrees) | relative energy (kJ/mol) |
| --- | --- |
| 0 | 0 |
| 60 | 3 |
| 120 | 1 |
| 180 | 4 |
| 240 | 1 |
| 300 | 3 |

N#CC[C@@H]1C=CCC1

| C2-C3-C4-C5 angle (degrees) | relative energy (kJ/mol) |
| --- | --- |
| 0 | 17 |
| 60 | 1 |
| 120 | 18 |
| 180 | 0 |
| 240 | 15 |
| 300 | 0 |

FCC[C@@H]1CO1

| F1-C2-C3-C4 angle (degrees) | relative energy (kJ/mol) |
| --- | --- |
| 0 | 23 |
| 60 | 0 |
| 120 | 14 |
| 180 | 2 |
| 240 | 18 |
| 300 | 9 |

C=CC1=NCCO1

| C1-C2-C3-N4 angle (degrees) | relative energy (kJ/mol) |
| --- | --- |
| 0 | 6 |
| 60 | 17 |
| 120 | 20 |
| 180 | 0 |
| 240 | 20 |
| 300 | 17 |